Calculated positions (Å), relaxed molecules. Atoms in no particular order

17
C7H8ClN
H -0.953 0.029 0.833
H 1.135 -1.942 -1.528
C 0.554 2.264 1.171
C 0.460 -0.062 -0.745
H 0.025 -3.317 2.310
H -0.608 -1.730 -1.575
H -1.609 0.472 -0.745
C -0.553 2.060 0.236
C 0.169 -2.273 0.303
C -0.746 0.579 -0.087
C 0.090 -2.822 1.373
H 1.359 0.122 -0.157
N 1.438 2.383 1.906
H -1.458 2.467 0.683
Cl 0.759 0.707 -2.340
H -0.346 2.625 -0.672
C 0.282 -1.561 -0.968

Bonds of each atom but hydrogen, with their lengths:
C3: C8 1.463, N13 1.156
C4: C10 1.516, H12 1.090, Cl15 1.796, C17 1.526
C8: C3 1.463, C10 1.528, H14 1.088, H16 1.089
C9: C11 1.205, C17 1.461
C10: H1 1.092, C4 1.516, H7 1.090, C8 1.528
C11: H5 1.062, C9 1.205
N13: C3 1.156
Cl15: C4 1.796
C17: H2 1.089, C4 1.526, H6 1.090, C9 1.461

Triple bonds: C3#N13, C9#C11

SMILES: C#CC[C@@H](Cl)CCC#N

Atoms in the order of the SMILES: C11, C9, C17, C4, Cl15, C10, C8, C3, N13


19
C6H10O2S
H -1.229 -0.402 2.584
C 0.223 -1.832 1.509
H 0.060 2.353 -1.198
O 1.114 -0.006 -2.008
O 0.669 0.479 1.509
C -0.084 1.464 -0.579
H -1.078 1.518 -0.137
H -0.992 -1.347 -2.454
H 1.953 1.275 0.091
C -1.200 -0.535 -1.763
H 1.892 -0.927 0.572
H 0.974 2.411 1.043
H 0.535 -2.833 1.256
H -1.980 0.111 -2.167
C 0.043 0.264 -1.505
C 0.982 -0.797 1.145
S -1.282 -1.725 2.397
H -1.567 -0.934 -0.815
C 0.965 1.459 0.518

Bonds of each atom but hydrogen, with their lengths:
C2: H13 1.079, C16 1.334, S17 1.751
O4: C15 1.214
O5: C16 1.363, C19 1.425
C6: H3 1.093, H7 1.089, C15 1.521, C19 1.518
C10: H8 1.086, H14 1.090, C15 1.500, H18 1.092
C15: O4 1.214, C6 1.521, C10 1.500
C16: C2 1.334, O5 1.363, H11 1.083
S17: H1 1.337, C2 1.751
C19: O5 1.425, C6 1.518, H9 1.092, H12 1.087

Double bonds: C2=C16, O4=C15

SMILES: CC(=O)CCO/C=C\S

Atoms in the order of the SMILES: C10, C15, O4, C6, C19, O5, C16, C2, S17


23
C8H11BO3
H -2.315 -1.153 0.284
O 1.076 -0.283 1.584
C 0.511 1.124 -0.270
H 0.080 2.260 2.082
C -0.276 -1.179 -0.104
O -0.938 -3.796 -1.594
C 1.337 2.972 -2.004
H 0.608 3.105 -2.801
H -0.825 0.415 1.198
O -3.179 -3.257 -1.208
C -1.508 -1.682 -0.214
H 0.582 -1.641 -0.585
C 0.801 1.818 2.751
B -1.863 -2.960 -1.035
H -3.299 -4.056 -1.724
H -0.034 -3.546 -1.406
C 1.340 0.614 2.568
C 0.882 1.958 -1.060
C 0.058 0.074 0.649
H 2.284 2.680 -2.453
H 1.120 2.392 3.607
H 1.476 3.929 -1.504
H 2.084 0.212 3.241

Bonds of each atom but hydrogen, with their lengths:
O2: C17 1.357, C19 1.428
C3: C18 1.207, C19 1.467
C5: C11 1.335, H12 1.087, C19 1.500
O6: B14 1.366, H16 0.957
C7: H8 1.088, C18 1.458, H20 1.088, H22 1.089
O10: B14 1.360, H15 0.959
C11: H1 1.086, C5 1.335, B14 1.560
C13: H4 1.078, C17 1.332, H21 1.079
B14: O6 1.366, O10 1.360, C11 1.560
C17: O2 1.357, C13 1.332, H23 1.081
C18: C3 1.207, C7 1.458
C19: O2 1.428, C3 1.467, C5 1.500, H9 1.094

Double bonds: C5=C11, C13=C17
Triple bond: C3#C18

SMILES: C=CO[C@@H](C#CC)/C=C/B(O)O

Atoms in the order of the SMILES: C13, C17, O2, C19, C3, C18, C7, C5, C11, B14, O6, O10


25
C7H13NO4
H -1.148 0.785 1.632
H 0.041 3.122 0.686
N -0.949 -0.149 -0.898
H -0.798 -0.902 -0.241
H -0.173 1.902 -2.089
H -1.209 -2.511 -1.792
O 0.051 -1.556 1.353
C -1.262 -0.379 -2.192
C -1.430 -1.817 -2.599
H -0.777 -2.017 -3.446
H -1.791 1.711 -0.545
C 0.980 -0.817 1.623
O -0.385 2.640 1.403
C 2.205 -1.332 2.325
H 2.155 -2.410 2.424
C -0.395 1.280 1.018
H 1.441 1.197 2.101
H 2.275 -0.873 3.312
O 0.145 1.926 -1.176
O -1.397 0.544 -2.990
H 3.101 -1.042 1.774
C 0.977 0.651 1.278
H 1.629 0.793 0.410
H -2.457 -1.962 -2.930
C -0.826 1.212 -0.441

Bonds of each atom but hydrogen, with their lengths:
N3: H4 1.011, C8 1.351, C25 1.441
O7: C12 1.217
C8: N3 1.351, C9 1.504, O20 1.228
C9: H6 1.087, C8 1.504, H10 1.088, H24 1.089
C12: O7 1.217, C14 1.503, C22 1.508
O13: H2 0.963, C16 1.413
C14: C12 1.503, H15 1.084, H18 1.091, H21 1.091
C16: H1 1.090, O13 1.413, C22 1.532, C25 1.523
O19: H5 0.967, C25 1.412
O20: C8 1.228
C22: C12 1.508, C16 1.532, H17 1.091, H23 1.095
C25: N3 1.441, H11 1.091, C16 1.523, O19 1.412

Double bonds: O7=C12, C8=O20

SMILES: CC(=O)C[C@@H](O)[C@@H](O)NC(C)=O

Atoms in the order of the SMILES: C14, C12, O7, C22, C16, O13, C25, O19, N3, C8, C9, O20


21
C9H9NO2
O 5.347 0.442 2.576
C -0.096 -0.438 0.450
H -2.546 2.246 -4.051
H -4.295 -0.067 -0.999
H 1.837 -0.994 2.228
C 3.318 0.306 1.568
H 1.399 0.886 -0.227
H 3.727 1.062 0.920
H -0.351 -1.196 1.184
H -3.671 -1.295 -2.068
H -2.548 -1.434 0.182
C 2.100 -0.239 1.497
C -2.307 -0.678 -0.558
C -1.101 -0.098 -0.531
C -3.063 0.652 -2.525
H -0.854 0.659 -1.268
O 3.910 -0.960 3.405
C -2.782 1.501 -3.333
C 1.127 0.128 0.500
C -3.399 -0.375 -1.544
N 4.251 -0.108 2.595

Bonds of each atom but hydrogen, with their lengths:
O1: N21 1.226
C2: H9 1.086, C14 1.445, C19 1.349
C6: H8 1.076, C12 1.336, N21 1.448
C12: H5 1.083, C6 1.336, C19 1.441
C13: H11 1.085, C14 1.338, C20 1.502
C14: C2 1.445, C13 1.338, H16 1.085
C15: C18 1.205, C20 1.459
O17: N21 1.224
C18: H3 1.061, C15 1.205
C19: C2 1.349, H7 1.085, C12 1.441
C20: H4 1.093, H10 1.093, C13 1.502, C15 1.459
N21: O1 1.226, C6 1.448, O17 1.224

Double bonds: O1=N21, C2=C19, C6=C12, C13=C14
Triple bond: C15#C18

SMILES: C#CC/C=C/C=C/C=C/[N+](=O)[O-]

Atoms in the order of the SMILES: C18, C15, C20, C13, C14, C2, C19, C12, C6, N21, O1, O17


19
C9H10
H 0.130 1.769 4.116
C -0.949 -1.630 -2.044
H 1.811 -0.177 -1.292
H -0.862 1.302 -0.909
C -0.065 1.057 3.354
H 1.248 1.299 -2.202
C 1.131 1.474 0.019
H 1.079 2.551 -0.008
C 1.230 0.733 -1.283
H -1.250 -2.557 -0.192
H -0.907 -1.682 1.869
C -0.056 0.711 -0.492
H -1.293 -2.483 -2.610
C -0.281 0.261 2.470
C -0.572 -0.724 1.490
C -0.923 -1.661 -0.706
H -0.629 -0.757 -2.596
H 1.657 1.065 0.866
C -0.499 -0.555 0.149

Bonds of each atom but hydrogen, with their lengths:
C2: H13 1.080, C16 1.339, H17 1.081
C5: H1 1.061, C14 1.209
C7: H8 1.079, C9 1.501, C12 1.501, H18 1.078
C9: H3 1.080, H6 1.079, C7 1.501, C12 1.510
C12: H4 1.083, C7 1.501, C9 1.510, C19 1.487
C14: C5 1.209, C15 1.420
C15: H11 1.083, C14 1.420, C19 1.354
C16: C2 1.339, H10 1.083, C19 1.461
C19: C12 1.487, C15 1.354, C16 1.461

Double bonds: C2=C16, C15=C19
Triple bond: C5#C14

SMILES: C#C/C=C(/C=C)C1CC1

Atoms in the order of the SMILES: C5, C14, C15, C19, C16, C2, C12, C7, C9


20
C7H9NO3
C 0.053 -0.340 -0.034
O -1.268 0.813 1.950
H 0.160 -0.798 0.948
H 1.653 -2.583 0.078
H 0.442 3.334 1.338
H -1.357 -0.321 -1.666
H -1.027 3.475 0.385
C -0.683 1.539 1.190
H -1.141 3.367 2.158
C -1.252 -2.256 -0.886
O 0.001 1.085 0.113
H 2.541 -2.302 -1.508
C 1.258 -0.636 -0.868
C -1.245 -0.807 -0.697
C -0.601 3.030 1.281
O 2.498 -0.643 -0.173
C 1.991 -1.884 -0.676
H -2.087 -0.526 -0.068
H 1.287 -0.148 -1.838
N -1.223 -3.402 -1.025

Bonds of each atom but hydrogen, with their lengths:
C1: H3 1.089, O11 1.434, C13 1.495, C14 1.531
O2: C8 1.203
C8: O2 1.203, O11 1.354, C15 1.496
C10: C14 1.461, N20 1.155
O11: C1 1.434, C8 1.354
C13: C1 1.495, O16 1.422, C17 1.460, H19 1.086
C14: C1 1.531, H6 1.090, C10 1.461, H18 1.088
C15: H5 1.088, H7 1.087, C8 1.496, H9 1.084
O16: C13 1.422, C17 1.432
C17: H4 1.082, H12 1.081, C13 1.460, O16 1.432
N20: C10 1.155

Double bond: O2=C8
Triple bond: C10#N20

SMILES: CC(=O)O[C@@H](CC#N)[C@@H]1CO1

Atoms in the order of the SMILES: C15, C8, O2, O11, C1, C14, C10, N20, C13, C17, O16


17
C2H7B2NO5
C -0.641 0.282 -0.908
C -0.620 -0.148 0.530
O 0.130 -2.551 0.071
H -0.744 2.490 1.930
O 1.523 -0.412 -1.996
N -0.647 0.667 1.521
B -0.408 -1.665 0.944
H 2.448 -0.195 -2.136
O 1.516 1.699 -0.952
H 0.437 -2.160 -0.750
H -1.056 -0.517 -1.520
O -0.740 -2.110 2.177
H -1.070 -1.391 2.721
H -1.255 1.174 -1.020
H 0.968 2.251 -0.386
B 0.858 0.570 -1.320
O -0.700 2.017 1.095

Bonds of each atom but hydrogen, with their lengths:
C1: C2 1.501, H11 1.089, H14 1.089, B16 1.581
C2: C1 1.501, N6 1.283, B7 1.587
O3: B7 1.355, H10 0.960
O5: H8 0.960, B16 1.365
N6: C2 1.283, O17 1.417
B7: C2 1.587, O3 1.355, O12 1.352
O9: H15 0.962, B16 1.358
O12: B7 1.352, H13 0.960
B16: C1 1.581, O5 1.365, O9 1.358
O17: H4 0.961, N6 1.417

Double bond: C2=N6

SMILES: O/N=C(\CB(O)O)B(O)O

Atoms in the order of the SMILES: O17, N6, C2, C1, B16, O9, O5, B7, O3, O12